Bond strengths of CCC=NCOC, calculated (isolated molecules, 298.15 K, ±0.019 eV)

| bond | radicals formed | bond dissociation enthalpy (eV) |
| --- | --- | --- |
| C-N | CCC=[N] + [CH2]OC | 3.214 |
| C-O | [CH2]N=CCC + methoxy radical, C[O] | 3.327 |
| C-C | methyl radical, [CH3] + [CH2]C=NCOC | 3.425 |
| C-H | CCC=N[CH]OC + hydrogen atom, [H] | 3.469 |
| C-O | CCC=NC[O] + methyl radical, [CH3] | 3.568 |
| C-H | C[CH]C=NCOC + hydrogen atom, [H] | 3.786 |
| C-C | ethyl radical, [CH2]C + [CH]=NCOC | 3.925 |
| C-H | CC[C]=NCOC + hydrogen atom, [H] | 4.211 |
| C-H | [CH2]OCN=CCC + hydrogen atom, [H] | 4.214 |
| C-H | [CH2]CC=NCOC + hydrogen atom, [H] | 4.409 |